**Bond lengths and angles, calculated (isolated molecules, atoms numbered as in the SMILES, hydrogens last)**

**COC(=O)c1coc(C(=O)OC)n1**

bond     length (Å)
C1-O2    1.433
O2-C3    1.330
C3=O4    1.207
C3-C5    1.473
C5:C6    1.358
C6:O7    1.350
O7:C8    1.356
C8-C9    1.483
C9=O10   1.202
C9-O11   1.328
O11-C12  1.434
C8:N13   1.292
N13:C5   1.384
C1-H14   1.087
C1-H15   1.083
C1-H16   1.087
C6-H17   1.073
C12-H18  1.086
C12-H19  1.083
C12-H20  1.087

angle      value (degrees)
C1-O2-C3   114.2
O2-C3-O4   124.9
O2-C3-C5   112.4
O4-C3-C5   122.7
C3-C5-C6   125.4
C3-C5-N13  125.6
C6-C5-N13  109.1
C5-C6-O7   108.2
C6-O7-C8   104.2
O7-C8-C9   116.0
O7-C8-N13  114.8
C9-C8-N13  129.2
C8-C9-O10  123.1
C8-C9-O11  111.1

**COC(=O)c1coc(C(C)=O)n1**

bond     length (Å)
C1-O2    1.433
O2-C3    1.331
C3=O4    1.207
C3-C5    1.473
C5:C6    1.358
C6:O7    1.349
O7:C8    1.356
C8-C9    1.487
C9-C10   1.499
C9=O11   1.209
C8:N12   1.295
N12:C5   1.384
C1-H13   1.086
C1-H14   1.083
C1-H15   1.087
C6-H16   1.073
C10-H17  1.089
C10-H18  1.085
C10-H19  1.089

angle      value (degrees)
C1-O2-C3   114.1
O2-C3-O4   124.8
O2-C3-C5   112.4
O4-C3-C5   122.8
C3-C5-C6   125.4
C3-C5-N12  125.7
C6-C5-N12  108.9
C5-C6-O7   108.3
C6-O7-C8   104.4
O7-C8-C9   118.5
O7-C8-N12  114.4
C9-C8-N12  127.1
C8-C9-C10  115.5
C8-C9-O11  120.1